Molecules relaxed and distorted: calculated positions (nm); atoms in the order of the SMILES, hydrogens last

CC(=O)c1ccc(C#N)s1

94.4 kJ/mol higher:
C1: at (0.0290, 0.1924, 0.1863)
C2: at (0.0978, 0.0634, 0.1404)
O3: at (0.2010, 0.0295, 0.1797)
C4: at (0.0393, -0.0035, 0.0288)
C5: at (-0.0723, 0.0162, -0.0419)
C6: at (-0.1067, -0.0723, -0.1448)
C7: at (-0.0072, -0.1655, -0.1494)
C8: at (0.0019, -0.2733, -0.2466)
N9: at (-0.0017, -0.3636, -0.3107)
S10: at (0.1223, -0.1387, -0.0396)
H11: at (0.0824, 0.2380, 0.2757)
H12: at (-0.0715, 0.1646, 0.2155)
H13: at (0.0175, 0.2657, 0.1103)
H14: at (-0.1503, 0.1022, -0.0101)
H15: at (-0.1909, -0.0698, -0.2052)

Relaxed:
C1: at (0.0283, 0.1916, 0.1906)
C2: at (0.1014, 0.0711, 0.1378)
O3: at (0.2077, 0.0340, 0.1833)
C4: at (0.0389, -0.0027, 0.0262)
C5: at (-0.0794, 0.0225, -0.0395)
C6: at (-0.1058, -0.0711, -0.1415)
C7: at (-0.0061, -0.1656, -0.1507)
C8: at (-0.0010, -0.2740, -0.2422)
N9: at (0.0032, -0.3626, -0.3168)
S10: at (0.1191, -0.1408, -0.0360)
H11: at (0.0846, 0.2335, 0.2733)
H12: at (-0.0715, 0.1636, 0.2241)
H13: at (0.0174, 0.2662, 0.1119)
H14: at (-0.1443, 0.1051, -0.0149)
H15: at (-0.1926, -0.0706, -0.2055)

C=C/C=C\[C@H]1C[C@H]1C=O

Relaxed:
C1: at (-0.1457, -0.3068, -0.1457)
C2: at (-0.0905, -0.1889, -0.1147)
C3: at (-0.1106, -0.1235, 0.0136)
C4: at (-0.0587, -0.0059, 0.0526)
C5: at (0.0278, 0.0807, -0.0290)
C6: at (0.0256, 0.2288, -0.0091)
C7: at (0.1482, 0.1536, 0.0343)
C8: at (0.1744, 0.1367, 0.1787)
O9: at (0.0919, 0.1535, 0.2658)
H10: at (-0.2087, -0.3591, -0.0750)
H11: at (-0.1292, -0.3533, -0.2417)
H12: at (-0.0280, -0.1398, -0.1882)
H13: at (-0.1743, -0.1763, 0.0836)
H14: at (-0.0822, 0.0306, 0.1517)
H15: at (0.0482, 0.0473, -0.1296)
H16: at (0.0344, 0.2925, -0.0956)
H17: at (-0.0364, 0.2654, 0.0715)
H18: at (0.2362, 0.1586, -0.0279)
H19: at (0.2770, 0.1058, 0.2048)

858.2 kJ/mol higher:
C1: at (-0.1550, -0.3105, -0.1309)
C2: at (-0.0735, -0.1902, -0.0985)
C3: at (-0.1242, -0.1002, 0.0030)
C4: at (-0.0673, 0.0024, 0.0513)
C5: at (0.0301, 0.0810, -0.0218)
C6: at (0.0347, 0.2366, -0.0134)
C7: at (0.1693, 0.1520, 0.0258)
C8: at (0.1732, 0.1526, 0.1846)
O9: at (0.0999, 0.1422, 0.2730)
H10: at (-0.2017, -0.3494, -0.0728)
H11: at (-0.1110, -0.3657, -0.2250)
H12: at (-0.0455, -0.1348, -0.1974)
H13: at (-0.1797, -0.1787, 0.0740)
H14: at (-0.0845, 0.0427, 0.1267)
H15: at (0.0461, 0.0485, -0.1233)
H16: at (0.0153, 0.2880, -0.1003)
H17: at (-0.0338, 0.2821, 0.0828)
H18: at (0.2299, 0.1516, -0.0306)
H19: at (0.2812, 0.1221, 0.2015)

C=C[C@H](CO)CC1CCC1

1006.1 kJ/mol higher:
C1: at (0.1967, -0.2658, 0.1523)
C2: at (0.2048, -0.1166, 0.0962)
C3: at (0.0920, -0.0649, -0.0002)
C4: at (0.1476, -0.0699, -0.1344)
O5: at (0.1944, -0.1940, -0.1650)
C6: at (0.0338, 0.0807, 0.0527)
C7: at (-0.0592, 0.1062, -0.0423)
C8: at (-0.1727, 0.2483, 0.0205)
C9: at (-0.2983, 0.1758, -0.0462)
C10: at (-0.2106, 0.0483, -0.0106)
H11: at (0.1157, -0.3188, 0.1357)
H12: at (0.2969, -0.2616, 0.2381)
H13: at (0.2695, -0.0551, 0.1385)
H14: at (0.0058, -0.1377, -0.0163)
H15: at (0.2409, 0.0047, -0.1349)
H16: at (0.0864, -0.0291, -0.1931)
H17: at (0.2497, -0.2343, -0.1173)
H18: at (0.0112, 0.0613, 0.1595)
H19: at (0.1351, 0.1331, 0.0400)
H20: at (-0.0564, 0.1332, -0.1536)
H21: at (-0.1500, 0.2471, 0.1196)
H22: at (-0.1294, 0.3431, -0.0287)
H23: at (-0.3341, 0.1937, -0.1268)
H24: at (-0.3771, 0.1628, 0.0563)
H25: at (-0.2117, -0.0229, 0.0927)
H26: at (-0.2237, -0.0482, -0.0779)

Relaxed:
C1: at (0.1935, -0.2478, 0.1532)
C2: at (0.1931, -0.1251, 0.1010)
C3: at (0.0920, -0.0743, 0.0028)
C4: at (0.1552, -0.0699, -0.1364)
O5: at (0.1944, -0.1979, -0.1820)
C6: at (0.0398, 0.0635, 0.0445)
C7: at (-0.0816, 0.1093, -0.0334)
C8: at (-0.1585, 0.2336, 0.0169)
C9: at (-0.2900, 0.1625, -0.0217)
C10: at (-0.2129, 0.0287, -0.0185)
H11: at (0.1158, -0.3191, 0.1286)
H12: at (0.2701, -0.2794, 0.2225)
H13: at (0.2723, -0.0558, 0.1279)
H14: at (0.0085, -0.1449, -0.0012)
H15: at (0.2406, -0.0010, -0.1348)
H16: at (0.0837, -0.0329, -0.2094)
H17: at (0.2446, -0.2394, -0.1112)
H18: at (0.0130, 0.0599, 0.1506)
H19: at (0.1205, 0.1370, 0.0353)
H20: at (-0.0583, 0.1218, -0.1393)
H21: at (-0.1491, 0.2428, 0.1251)
H22: at (-0.1365, 0.3297, -0.0291)
H23: at (-0.3205, 0.1880, -0.1231)
H24: at (-0.3753, 0.1736, 0.0448)
H25: at (-0.2179, -0.0172, 0.0805)
H26: at (-0.2366, -0.0462, -0.0936)